**Proton affinities (calculated, gas phase, 298.15 K, ±0.02 eV)**

CP(C)C(=O)C(=O)c1ccncc1:

ion formed: atom; proton affinity (eV)
CP(C)C(=O)C(=O)c1cc[nH+]cc1: N; 9.561
C[PH+](C)C(=O)C(=O)c1ccncc1: P; 9.378
CP(C)C(=[OH+])C(=O)c1ccncc1: O; 8.719
CP(C)C(=O)C(=[OH+])c1ccncc1: O; 8.513

CC(=N)C1CO1:

CC(=[NH2+])C1CO1: N; 9.682

CC(=O)Oc1cc(F)cc(S(C)(=O)=O)c1:

CC(=O)Oc1cc(F)cc(S(C)(=O)=[OH+])c1: O; 8.489
CC(=[OH+])Oc1cc(F)cc(S(C)(=O)=O)c1: O; 8.294

FC(F)(F)c1cccc2cc(S)[nH]c12:

FC(F)(F)c1cccc2cc([SH2+])[nH]c12: S; 7.817

O=S(=O)(NC1CSCCCC2CCNC21)c1ccccc1:

O=S(=O)(NC1CSCCCC2CC[NH2+]C21)c1ccccc1: N; 10.399
O=S(=O)(NC1C[SH+]CCCC2CCNC21)c1ccccc1: S; 9.046

C=CCCC(O)(F)C#N:

C=CCCC(O)(F)C#[NH+]: N; 7.936
C=CCCC([OH2+])(F)C#N: O; 7.569

OCC(Br)B(O)O:

OB(O)C(Br)C[OH2+]: O; 8.439

Cc1ccc(C(CO)CC(=O)O)cc1:

Cc1ccc(C(C[OH2+])CC(=O)O)cc1: O; 9.235
Cc1ccc(C(CO)CC(O)=[OH+])cc1: O; 9.211